# Acidities, calculated (gas phase, 298.15 K, from a machine-learned potential, ±0.5 kcal/mol)

## COC(C)(OC)S(C)(=O)=O

ion formed: atom, deprotonation enthalpy (kcal/mol)
[CH2-]S(=O)(=O)C(C)(OC)OC: C, 364.1

## COC(C)(S)OC

COC(C)([S-])OC: S, 344.9

## COC(CBr)(OC)S(C)(=O)=O

[CH2-]S(=O)(=O)C(CBr)(OC)OC: C, 356.0